**Bonds broken and formed (calculated, gas phase, 298.15 K, bond dissociation enthalpies in kJ/mol, ±2 kJ/mol)**

C=CC(O)OC(C)=N + CCl → C=CC(O)OC + CC(=N)Cl: ΔH 50.0 kJ/mol
  broken: O-C in C=CC(O)OC(C)=N 416.3, C-Cl in CCl 349.7
  formed: O-C in C=CC(O)OC 353.1, C-Cl in CC(=N)Cl 362.9

C=CC(OC(C)=N)C(=O)O + Br → CC(=N)Br + C=CC(O)C(=O)O: ΔH 21.5 kJ/mol
  broken: C-O in C=CC(OC(C)=N)C(=O)O 415.1, Br-H in Br 364.7
  formed: C-Br in CC(=N)Br 300.8, O-H in C=CC(O)C(=O)O 457.5

C=CC(OC(C)=N)C1CC1 + C → CC1CC1 + C=CCOC(C)=N: ΔH 25.2 kJ/mol
  broken: C-C in C=CC(OC(C)=N)C1CC1 346.8, C-H in C 438.0
  formed: C-C in CC1CC1 412.3, C-H in C=CCOC(C)=N 347.3

C=CC(OC(C)=N)Oc1ccccc1 + CCl → COC(C)=N + C=CC(Cl)Oc1ccccc1: ΔH 17.7 kJ/mol
  broken: O-C in C=CC(OC(C)=N)Oc1ccccc1 280.4, C-Cl in CCl 349.7
  formed: O-C in COC(C)=N 327.5, C-Cl in C=CC(Cl)Oc1ccccc1 284.9

C=CC(OC(C)=N)P(C)C + N → CN + C=CC(OC=N)P(C)C: ΔH 71.9 kJ/mol
  broken: C-C in C=CC(OC(C)=N)P(C)C 396.0, N-H in N 448.6
  formed: C-N in CN 352.4, C-H in C=CC(OC=N)P(C)C 420.3